## Bonds broken and formed (computed, gas phase, 298.15 K, bond dissociation enthalpies in kcal/mol, machine-learned potential, ±0.5 kcal/mol)

CCCNCN(C)C + O → CN(C)CO + CCCN
Broken: C-N in CCCNCN(C)C 76.5, O-H in O 118.6
Formed: C-O in CN(C)CO 90.2, N-H in CCCN 99.4
ΔH = 195.1 - 189.6 = 5.5 kcal/mol

CCCNCO + [H][H] → CCNCO + C
Broken: C-C in CCCNCO 89.7, H-H in [H][H] 104.1
Formed: C-H in CCNCO 101.8, C-H in C 104.7
ΔH = 193.8 - 206.5 = -12.7 kcal/mol

CCCNC[N+](=O)[O-] + Cl → CCCNCCl + O=[NH+][O-]
Broken: C-N in CCCNC[N+](=O)[O-] 58.6, Cl-H in Cl 103.0
Formed: C-Cl in CCCNCCl 82.1, N-H in O=[NH+][O-] 70.4
ΔH = 161.6 - 152.5 = 9.1 kcal/mol